## Electron affinities of radicals, computed (isolated molecules, 298.15 K, machine-learned potential, ±0.5 kcal/mol)

radical,anion,electron affinity (kcal/mol)
CC(C)C1[CH]C(=O)N(C(C)(C)C)C1,CC(C)C1[CH-]C(=O)N(C(C)(C)C)C1,36.4
C=CC([S])OC(=O)Cc1ccncc1,C=CC([S-])OC(=O)Cc1ccncc1,65.3
C=CC(S)OC(=O)[CH]c1ccncc1,C=CC(S)OC(=O)[CH-]c1ccncc1,62.1
CC(C)(C)C1CCCC1C[O],CC(C)(C)C1CCCC1C[O-],45.8
[CH2]C(=O)N1CCOC(C(=O)O)C1,[CH2-]C(=O)N1CCOC(C(=O)O)C1,47.9
CC(=O)N1CCO[C](C(=O)O)C1,CC(=O)N1CCO[C-](C(=O)O)C1,44.1
CC(=O)N1CCOC(C([O])=O)C1,CC(=O)N1CCOC(C(=O)[O-])C1,92.7
CSN1CC[C](C#N)C1,CSN1CC[C-](C#N)C1,35.8
O=C1[CH]CCC1c1ccco1,O=C1[CH-]CCC1c1ccco1,44.6
O=C1CCC[C]1c1ccco1,O=C1CCC[C-]1c1ccco1,40.7
[NH]Cc1cc(Cl)c(C2CC2)o1,[NH-]Cc1cc(Cl)c(C2CC2)o1,26.3
[C]#CC1CCC(C(=O)O)C1,[C-]#CC1CCC(C(=O)O)C1,84.3
C#CC1CC[C](C(=O)O)C1,C#CC1CC[C-](C(=O)O)C1,36.0
C#CC1CCC(C([O])=O)C1,C#CC1CCC(C(=O)[O-])C1,82.2